A molecule relaxed and distorted, calculated positions (Å). Atoms in the order of the SMILES, hydrogens last

OC/C(O)=C\C(F)F

Relaxed:
atom x y z
O1 -0.338 0.681 2.311
C2 -0.065 -0.203 1.229
C3 0.524 0.564 0.070
O4 1.251 1.640 0.437
C5 0.415 0.231 -1.220
C6 -0.361 -0.945 -1.685
F7 -1.706 -0.789 -1.470
F8 -0.020 -2.086 -1.008
H9 -1.182 1.106 2.149
H10 0.675 -0.911 1.598
H11 -0.948 -0.758 0.925
H12 1.069 1.785 1.376
H13 0.912 0.831 -1.967
H14 -0.225 -1.143 -2.745

2.737 eV higher:
atom x y z
O1 -0.348 0.662 2.396
C2 -0.047 -0.330 1.314
C3 0.472 0.647 -0.030
O4 1.248 1.662 0.410
C5 0.423 0.328 -1.170
C6 -0.326 -1.019 -1.651
F7 -1.720 -0.868 -1.437
F8 -0.108 -2.180 -1.089
H9 -1.244 1.125 2.290
H10 0.697 -0.882 1.531
H11 -0.959 -0.875 1.128
H12 0.961 1.773 1.237
H13 0.947 0.834 -1.941
H14 -0.161 -1.140 -2.687